# Bond strengths of COC(=O)c1ccncc1[Si](C)(C)C (computed, isolated molecules, 298.15 K, machine-learned potential, ±0.6 kcal/mol)

bond: radicals formed, bond dissociation enthalpy (kcal/mol)
C-O: [CH3] + C[Si](C)(C)c1cnccc1C([O])=O, 88.4
C-Si: COC(=O)c1ccncc1[Si](C)C + [CH3], 90.8
C-H: [CH2]OC(=O)c1ccncc1[Si](C)(C)C + [H], 99.5
C-O: C[O] + C[Si](C)(C)c1cnccc1[C]=O, 100.1
C-H: [CH2][Si](C)(C)c1cnccc1C(=O)OC + [H], 100.7
C-C: CO[C]=O + C[Si](C)(C)c1[c]ccnc1, 103.0
C-Si: COC(=O)c1[c]cncc1 + C[Si](C)C, 104.4
C-H: COC(=O)c1ccn[c]c1[Si](C)(C)C + [H], 106.3
C-H: COC(=O)c1c[c]ncc1[Si](C)(C)C + [H], 107.4
C-H: COC(=O)c1[c]cncc1[Si](C)(C)C + [H], 113.5